**Conformers (computed, gas phase, atoms numbered as in the SMILES, hydrogens last, ±0.004 eV)**

COc1ccc([C@@H]2CC[C@@H](Br)CC2)cc1

conformer: shape | energy above the lowest (eV)
- 1: C1-O2-C3-C4 0°; C5-C6-C7-C8 -117°; C6 on C7 equatorial; Br11 on C10 equatorial | 0.000
- 2: C1-O2-C3-C4 -180°; C5-C6-C7-C8 -118°; C6 on C7 equatorial; Br11 on C10 equatorial | 0.005
- 3: C1-O2-C3-C4 0°; C5-C6-C7-C8 -120° | 0.289
- 4: C1-O2-C3-C4 -179°; C5-C6-C7-C8 -112° | 0.299
- 5: C1-O2-C3-C4 0°; C5-C6-C7-C8 -124° | 0.306

CC(=O)Oc1cnccc1C(N)=O

- 1: C1-C2-O4-C5 -176°; C2-O4-C5-C6 96°; C9-C10-C11-N12 -131°; C10-C11-N12-H20 172°; hydrogen bond N12-H···O3 2.12 Å | 0.000
- 2: C1-C2-O4-C5 -179°; C2-O4-C5-C6 -83°; C9-C10-C11-N12 -165°; C10-C11-N12-H20 172° | 0.023
- 3: C1-C2-O4-C5 167°; C2-O4-C5-C6 97°; C9-C10-C11-N12 32°; C10-C11-N12-H20 18° | 0.053
- 4: C1-C2-O4-C5 5°; C2-O4-C5-C6 -95°; C9-C10-C11-N12 -165°; C10-C11-N12-H20 6° | 0.114
- 5: C1-C2-O4-C5 4°; C2-O4-C5-C6 -96°; C9-C10-C11-N12 -47°; C10-C11-N12-H20 -18° | 0.218

N[C@H](F)c1ncsn1

- 1: H9-N1-C2-F3 -59°; N1-C2-C4-N5 46° | 0.000
- 2: H9-N1-C2-F3 -57°; N1-C2-C4-N5 -148° | 0.029
- 3: H9-N1-C2-F3 -135°; N1-C2-C4-N5 37° | 0.150
- 4: H9-N1-C2-F3 110°; N1-C2-C4-N5 -173° | 0.156